Computed electron affinities of radicals (gas phase, 298.15 K, from a machine-learned potential, ±0.5 kcal/mol)

radical,anion,electron affinity (kcal/mol)
COCC(Cl)C[NH],COCC(Cl)C[NH-],30.5
COC(=O)C[C](Cl)C(N)=O,COC(=O)C[C-](Cl)C(N)=O,44.1
COCCC(Cl)CC[O],COCCC(Cl)CC[O-],50.7
[CH2]C(=O)OC(Cl)COC,[CH2-]C(=O)OC(Cl)COC,53.5
COC(=O)CC(Cl)C([NH])=O,COC(=O)CC(Cl)C([NH-])=O,76.4